Effects of one substituent (calculated, isolated molecules, 298.15 K, ±2 kJ/mol)

Bond dissociation enthalpy:

| substituent | molecule | product | bond dissociation enthalpy (kJ/mol) |
| --- | --- | --- | --- |
| dimethylamino | CN(C)c1cccc([N+](=O)[O-])n1 | CN(C)c1[c]ccc([N+](=O)[O-])n1 + [H] | 469.8 |
| phenyl | O=[N+]([O-])c1cccc(-c2ccccc2)n1 | O=[N+]([O-])c1cc[c]c(-c2ccccc2)n1 + [H] | 471.5 |
| tert-butyl | CC(C)(C)c1cccc([N+](=O)[O-])n1 | CC(C)(C)c1[c]ccc([N+](=O)[O-])n1 + [H] | 472.5 |
| ethyl | CCc1cccc([N+](=O)[O-])n1 | CCc1[c]ccc([N+](=O)[O-])n1 + [H] | 476.3 |
| isopropyl | CC(C)c1cccc([N+](=O)[O-])n1 | CC(C)c1[c]ccc([N+](=O)[O-])n1 + [H] | 476.5 |
| amino | Nc1cccc([N+](=O)[O-])n1 | Nc1[c]ccc([N+](=O)[O-])n1 + [H] | 476.8 |
| cyclopropyl | O=[N+]([O-])c1cccc(C2CC2)n1 | O=[N+]([O-])c1cc[c]c(C2CC2)n1 + [H] | 477.1 |
| vinyl | C=Cc1cccc([N+](=O)[O-])n1 | C=Cc1[c]ccc([N+](=O)[O-])n1 + [H] | 477.2 |
| hydroxymethyl | O=[N+]([O-])c1cccc(CO)n1 | O=[N+]([O-])c1cc[c]c(CO)n1 + [H] | 478.5 |
| H | O=[N+]([O-])c1ccccn1 (2-nitropyridine) | O=[N+]([O-])c1cc[c]cn1 + [H] | 478.5 |
| methylthio | CSc1cccc([N+](=O)[O-])n1 | CSc1[c]ccc([N+](=O)[O-])n1 + [H] | 479.4 |
| mercapto | O=[N+]([O-])c1cccc(S)n1 | O=[N+]([O-])c1cc[c]c(S)n1 + [H] | 479.6 |
| bromo | O=[N+]([O-])c1cccc(Br)n1 | O=[N+]([O-])c1cc[c]c(Br)n1 + [H] | 482.7 |
| methoxy | COc1cccc([N+](=O)[O-])n1 | COc1[c]ccc([N+](=O)[O-])n1 + [H] | 483.9 |
| acetoxy | CC(=O)Oc1cccc([N+](=O)[O-])n1 | CC(=O)Oc1[c]ccc([N+](=O)[O-])n1 + [H] | 484.1 |
| hydroxy | O=[N+]([O-])c1cccc(O)n1 | O=[N+]([O-])c1cc[c]c(O)n1 + [H] | 484.8 |
| acetyl | CC(=O)c1cccc([N+](=O)[O-])n1 | CC(=O)c1[c]ccc([N+](=O)[O-])n1 + [H] | 486.0 |
| formyl | O=Cc1cccc([N+](=O)[O-])n1 | O=Cc1[c]ccc([N+](=O)[O-])n1 + [H] | 486.5 |
| nitro | O=[N+]([O-])c1cccc([N+](=O)[O-])n1 | O=[N+]([O-])c1[c]ccc([N+](=O)[O-])n1 + [H] | 487.2 |
| carboxy | O=C(O)c1cccc([N+](=O)[O-])n1 | O=C(O)c1[c]ccc([N+](=O)[O-])n1 + [H] | 489.2 |

| substituent | molecule | product | bond dissociation enthalpy (kJ/mol) |
| --- | --- | --- | --- |
| vinyl | C=CC(C)CCOC(C)=O | C=C[CH]C + [CH2]COC(C)=O | 314.3 |
| phenyl | CC(=O)OCCC(C)c1ccccc1 | [CH2]COC(C)=O + C[CH]c1ccccc1 | 328.1 |
| ethynyl | C#CC(C)CCOC(C)=O | C#C[CH]C + [CH2]COC(C)=O | 330.9 |
| dimethylamino | CC(=O)OCCC(C)N(C)C | [CH2]COC(C)=O + C[CH]N(C)C | 342.3 |
| methylthio | CSC(C)CCOC(C)=O | C[CH]SC + [CH2]COC(C)=O | 347.2 |
| methoxycarbonyl | COC(=O)C(C)CCOC(C)=O | C[CH]C(=O)OC + [CH2]COC(C)=O | 349.4 |
| amino | CC(=O)OCCC(C)N | [CH2]COC(C)=O + C[CH]N | 356.4 |
| mercapto | CC(=O)OCCC(C)S | [CH2]COC(C)=O + C[CH]S | 356.5 |
| carbamoyl | CC(=O)OCCC(C)C(N)=O | [CH2]COC(C)=O + C[CH]C(N)=O | 361.9 |
| tert-butyl | CC(=O)OCCC(C)C(C)(C)C | [CH2]COC(C)=O + C[CH]C(C)(C)C | 364.4 |
| nitro | CC(=O)OCCC(C)[N+](=O)[O-] | [CH2]COC(C)=O + C[CH][N+](=O)[O-] | 369.7 |
| methyl | CC(=O)OCCC(C)C | [CH2]COC(C)=O + C[CH]C | 370.6 |
| chloro | CC(=O)OCCC(C)Cl | [CH2]COC(C)=O + C[CH]Cl | 374.2 |
| H | CCCCOC(C)=O | [CH2]C + [CH2]COC(C)=O | 375.7 |
| hydroxymethyl | CC(=O)OCCC(C)CO | [CH2]COC(C)=O + C[CH]CO | 377.4 |
| hydroxy | CC(=O)OCCC(C)O | [CH2]COC(C)=O + C[CH]O | 378.4 |
| bromo | CC(=O)OCCC(C)Br | [CH2]COC(C)=O + C[CH]Br | 378.5 |
| methylsulfonyl | CC(=O)OCCC(C)S(C)(=O)=O | [CH2]COC(C)=O + C[CH]S(C)(=O)=O | 379.0 |
| trifluoromethyl | CC(=O)OCCC(C)C(F)(F)F | [CH2]COC(C)=O + C[CH]C(F)(F)F | 380.7 |
| fluoro | CC(=O)OCCC(C)F | [CH2]COC(C)=O + C[CH]F | 387.1 |

Deprotonation enthalpy:

| substituent | molecule | product | deprotonation enthalpy (kJ/mol) |
| --- | --- | --- | --- |
| nitro | CC(=O)NN1CC([N+](=O)[O-])CC1=O | CC(=O)NN1CC([N+](=O)[O-])[CH-]C1=O | 1439.8 |
| methylsulfonyl | CC(=O)NN1CC(S(C)(=O)=O)CC1=O | CC(=O)NN1CC(S(C)(=O)=O)[CH-]C1=O | 1442.9 |
| fluoro | CC(=O)NN1CC(F)CC1=O | CC(=O)NN1CC(F)[CH-]C1=O | 1465.6 |
| acetoxy | CC(=O)NN1CC(OC(C)=O)CC1=O | CC(=O)NN1CC(OC(C)=O)[CH-]C1=O | 1466.8 |
| formyl | CC(=O)NN1CC(C=O)CC1=O | CC(=O)NN1CC(C=O)[CH-]C1=O | 1467.2 |
| methylthio | CSC1CC(=O)N(NC(C)=O)C1 | CSC1[CH-]C(=O)N(NC(C)=O)C1 | 1471.9 |
| acetamido | CC(=O)NC1CC(=O)N(NC(C)=O)C1 | CC(=O)NC1[CH-]C(=O)N(NC(C)=O)C1 | 1475.5 |
| methoxy | COC1CC(=O)N(NC(C)=O)C1 | COC1[CH-]C(=O)N(NC(C)=O)C1 | 1481.4 |
| carboxy | CC(=O)NN1CC(C(=O)O)CC1=O | CC(=O)NN1CC(C(=O)O)[CH-]C1=O | 1483.6 |
| methoxycarbonyl | COC(=O)C1CC(=O)N(NC(C)=O)C1 | COC(=O)C1[CH-]C(=O)N(NC(C)=O)C1 | 1491.4 |
| ethynyl | C#CC1CC(=O)N(NC(C)=O)C1 | C#CC1[CH-]C(=O)N(NC(C)=O)C1 | 1496.6 |
| phenyl | CC(=O)NN1CC(c2ccccc2)CC1=O | CC(=O)NN1CC(c2ccccc2)[CH-]C1=O | 1497.5 |
| tert-butyl | CC(=O)NN1CC(C(C)(C)C)CC1=O | CC(=O)NN1CC(C(C)(C)C)[CH-]C1=O | 1503.5 |
| amino | CC(=O)NN1CC(N)CC1=O | CC(=O)NN1CC(N)[CH-]C1=O | 1505.1 |
| dimethylamino | CC(=O)NN1CC(N(C)C)CC1=O | CC(=O)NN1CC(N(C)C)[CH-]C1=O | 1506.5 |
| ethyl | CCC1CC(=O)N(NC(C)=O)C1 | CCC1[CH-]C(=O)N(NC(C)=O)C1 | 1509.2 |
| cyclopropyl | CC(=O)NN1CC(C2CC2)CC1=O | CC(=O)NN1CC(C2CC2)[CH-]C1=O | 1509.7 |
| methyl | CC(=O)NN1CC(C)CC1=O | CC(=O)NN1CC(C)[CH-]C1=O | 1513.2 |
| hydroxymethyl | CC(=O)NN1CC(CO)CC1=O | CC(=O)NN1CC(CO)[CH-]C1=O | 1515.8 |
| H | CC(=O)NN1CCCC1=O | CC(=O)NN1CC[CH-]C1=O | 1520.0 |